**Computed enthalpies of isomers (gas phase, 298.15 K)**

C8H12 (±0.8 kJ/mol)

isomer: enthalpy above the lowest of these (kJ/mol)
- CC#C[C@@H]1CC[C@@H]1C: 4
- CC#C[C@@H]1CC[C@H]1C: 0

C12H20F2N6O (±1.3 kJ/mol)

- CO[C@@]1(C)CCCN[C@@H](/N=C(\C(F)F)n2cncn2)[C@H]1N: 14
- CO[C@@]1(C)CCCN[C@H](/N=C(/C(F)F)n2cncn2)[C@@H]1N: 13
- CO[C@@]1(C)CCCN[C@H](/N=C(\C(F)F)n2cncn2)[C@H]1N: 10
- CO[C@@]1(C)CCCN[C@H](/N=C(\C(F)F)n2cncn2)[C@@H]1N: 0

C14H28N2 (±1.1 kJ/mol)

- C1CNCC[C@@H](CCC[C@H]2CCCNC2)C1: 0
- C1CNCC[C@@H](CCC[C@@H]2CCCNC2)C1: 0

C8H11N7O5 (±4 kJ/mol)

- C=C[C@@]1([C@](O)(C=O)n2nnc([N+](=O)[O-])n2)CN[C@H](N)O1: 138
- CO[C@@H]1c2oc(O)nc2O[C@@]1(NN)OCc1nnn[nH]1: 0

C5H13NO3S2 (±2 kJ/mol)

- C[S@@](=O)[C@@H](CN)CS(C)(=O)=O: 6
- C[S@@](=O)C[C@@H](CN)S(C)(=O)=O: 0

C13H18N2S (±1.1 kJ/mol)

- c1ccc(NC[C@@]23CCC[C@H]2SCN3)cc1: 49
- c1ccc(NC[C@@]23CCC[C@@H]2SCN3)cc1: 0

C7H15N (±1.5 kJ/mol)

- CN(C)C1(C)CCC1: 127
- C=CCCCN(C)C: 127
- C/C=C/N(C)CCC: 98
- C[C@@H]1N[C@H]1C(C)(C)C: 89
- CN1CCCCCC1: 66
- CC/C=N/CC(C)C: 52
- C/N=C/CC(C)(C)C: 51
- C[C@@H]1CCN[C@H](C)C1: 0

C9H17BN4O2 (±3 kJ/mol)

- OB(OCCCN1CCCC1)c1nnc[nH]1: 64
- OB(O)n1cc(C[C@@H]2CCCCNC2)nn1: 0